## Computed geometry (isolated molecules, Å, at the energy minimum)

22
C5H12N2O3
N -0.31 -1.35 -1.68
H 0.50 1.99 0.17
H 1.87 -2.35 0.48
H -2.09 1.67 -1.15
H -0.68 2.07 -1.85
C 0.66 -2.17 -1.24
N -1.09 1.54 -1.09
C -1.11 1.19 1.34
H -0.46 -0.42 -1.31
H 0.73 -1.38 1.94
H -0.99 -1.75 -2.30
O 1.39 -0.34 0.30
C 0.63 -0.40 1.48
H -2.20 1.18 1.33
H 1.03 0.37 2.15
H 2.61 -1.47 -0.85
H -0.78 1.62 2.28
O -0.73 -0.18 1.28
C -0.59 2.03 0.19
H -0.88 3.07 0.40
O 0.80 -3.33 -1.61
C 1.69 -1.59 -0.28

Structure: NCCOCOCC(N)=O

20
C7H8BrNO2Si
H 1.00 -0.50 -2.70
C -0.73 -1.77 -0.08
H -0.68 2.76 0.32
O -0.25 -3.98 -1.57
H -1.11 -2.72 0.27
C -0.94 -0.59 0.63
H -1.60 1.85 1.51
H 0.63 1.59 -1.42
Br 2.63 2.43 1.19
O 0.80 -2.85 -3.09
C 0.25 0.66 -1.04
H -1.49 -0.63 1.57
C 0.46 -0.51 -1.77
H 0.44 3.32 3.05
C -0.03 -1.70 -1.27
N 0.19 -2.93 -2.03
Si 0.70 2.13 2.23
C -0.46 0.63 0.16
C -0.65 1.88 0.96
H 0.83 0.93 3.08

Structure: O=[N+]([O-])c1ccc(C[SiH2]Br)cc1